**Heats of reaction (computed, gas phase, 298.15 K, from a machine-learned potential, ±2 kJ/mol)**

| reaction | type | reaction enthalpy (kJ/mol) | Gibbs energy of reaction (kJ/mol) |
| --- | --- | --- | --- |
| C=CCC(=NO)SC + methane (C) = 1-butene (C=CCC) + CSC=NO | exchange of groups with methane | 29 | 19 |
| C=CCC(=NO)SC + hydrogen bromide (Br) = CSC(CC(C)Br)=NO | addition of hydrogen bromide to the C=C bond | -74 | -28 |
| C=CCC(=NO)SC + hydrogen ([H][H]) = C=CCC(NO)SC | hydrogenation of the C=N bond | -49 | -13 |
| C=CCC(=NO)SC + bromine (BrBr) = CSC(CC(Br)CBr)=NO | addition of bromine to the C=C bond | -120 | -71 |
| C=CCC(Br)=NO + hydrogen chloride (Cl) = CC(Cl)CC(Br)=NO | addition of hydrogen chloride to the C=C bond | -75 | -29 |
| C=CCC(Br)=NO + 1,3-butadiene (C=CC=C) = ON=C(Br)CC1CC=CCC1 | Diels-Alder reaction with 1,3-butadiene | -172 | -109 |
| C=CCC(Br)=NO + methane (C) = 1-butene (C=CCC) + ON=CBr | exchange of groups with methane | 33 | 25 |
| C=CCC(Br)=NO + water (O) = CC(O)CC(Br)=NO | addition of water to the C=C bond | -54 | -6 |
| C=CCC(CC)=NO + hydrogen chloride (Cl) = CCC(CC(C)Cl)=NO | addition of hydrogen chloride to the C=C bond | -76 | -29 |
| C=CCC(CC)=NO + water (O) = CCC(CC(C)O)=NO | addition of water to the C=C bond | -61 | -12 |
| C=CCC(CC)=NO + water (O) = CCC(CCCO)=NO | addition of water to the C=C bond | -46 | 6 |
| C=CCC(CC)=NO + hydrogen ([H][H]) = C=CCC(CC)NO | hydrogenation of the C=N bond | -52 | -16 |
| C=CCC(O)=NO + hydrogen ([H][H]) = C=CCC(O)NO | hydrogenation of the C=N bond | -32 | 5 |
| C=CCC(O)=NO + chlorine (ClCl) = C=CC(Cl)C(O)=NO + hydrogen chloride (Cl) | chlorination of a saturated carbon | -111 | -108 |
| C=CCC(O)=NO + methane (C) = propene (C=CC) + CC(O)=NO | exchange of groups with methane | 4 | -4 |
| C=CCC(O)=NO + methane (C) = 1-butene (C=CCC) + OC=NO | exchange of groups with methane | 35 | 28 |